Conformers, computed (isolated molecules, atoms numbered as in the SMILES, hydrogens last, ±0.004 eV)

**C=C(C)[C@@H](O)[C@H](O)CC(=O)OC**

conformer,shape,energy above the lowest (eV)
1,C1-C2-C4-O5 -37°; C2-C4-O5-H19 164°; C2-C4-C6-O7 -175°; C4-C6-O7-H21 -77°; C4-C6-C8-C9 64°; hydrogen bond O5-H···O7 2.16 Å; hydrogen bond O7-H···O10 2.00 Å,0.000
2,C1-C2-C4-O5 126°; C2-C4-O5-H19 -169°; C2-C4-C6-O7 -91°; C4-C6-O7-H21 -17°; C4-C6-C8-C9 63°; hydrogen bond O5-H···O10 1.86 Å; hydrogen bond O7-H···O5 1.97 Å,0.003
3,C1-C2-C4-O5 -113°; C2-C4-O5-H19 168°; C2-C4-C6-O7 -170°; C4-C6-O7-H21 176°; C4-C6-C8-C9 180°; hydrogen bond O5-H···O7 2.06 Å; hydrogen bond O7-H···O10 2.05 Å,0.019
4,C1-C2-C4-O5 117°; C2-C4-O5-H19 -63°; C2-C4-C6-O7 -179°; C4-C6-O7-H21 52°; C4-C6-C8-C9 -171°,0.035
5,C1-C2-C4-O5 122°; C2-C4-O5-H19 -52°; C2-C4-C6-O7 -73°; C4-C6-O7-H21 -42°; C4-C6-C8-C9 -73°; hydrogen bond O7-H···O5 2.12 Å,0.080

**CC(=O)O[C@@H]1CO[C@@H](C(N)=O)C1**

conformer,shape,energy above the lowest (eV)
1,C1-C2-O4-C5 -180°; C2-O4-C5-C6 -79°; O7-C8-C9-N10 3°; C8-C9-N10-H20 -176°,0.000
2,C1-C2-O4-C5 -178°; C2-O4-C5-C6 -168°; O7-C8-C9-N10 9°; C8-C9-N10-H20 -11°,0.018
3,C1-C2-O4-C5 -176°; C2-O4-C5-C6 -70°; O7-C8-C9-N10 -15°; C8-C9-N10-H20 -175°,0.041
4,C1-C2-O4-C5 -178°; C2-O4-C5-C6 -70°; O7-C8-C9-N10 -5°; C8-C9-N10-H20 -174°,0.046
5,C1-C2-O4-C5 179°; C2-O4-C5-C6 -167°; O7-C8-C9-N10 0°; C8-C9-N10-H20 -174°,0.083